# Conformers (computed, gas phase, atoms numbered as in the SMILES, hydrogens last, from a machine-learned potential, ±0.1 kcal/mol)

## CS[C@@H]1C(=O)NC(=O)[C@H]1[S@@](C)=O

| conformer | shape | ΔE (kcal/mol) |
| --- | --- | --- |
| 1 | C1-S2-C3-C4 -69°; C7-C9-S10-C11 -63° | 0.00 |
| 2 | C1-S2-C3-C4 -72°; C7-C9-S10-C11 48° | 1.10 |
| 3 | C1-S2-C3-C4 -170°; C7-C9-S10-C11 51° | 1.91 |
| 4 | C1-S2-C3-C4 53°; C7-C9-S10-C11 46° | 2.31 |
| 5 | C1-S2-C3-C4 -173°; C7-C9-S10-C11 -63° | 2.48 |

## CS[C@@H]1C(=O)NC(=O)[C@H]1[S@](C)=O

| conformer | shape | ΔE (kcal/mol) |
| --- | --- | --- |
| 1 | C1-S2-C3-C4 -72°; C7-C9-S10-C11 -171° | 0.00 |
| 2 | C1-S2-C3-C4 -71°; C7-C9-S10-C11 -80° | 0.04 |
| 3 | C1-S2-C3-C4 -169°; C7-C9-S10-C11 -76° | 0.87 |
| 4 | C1-S2-C3-C4 53°; C7-C9-S10-C11 -170° | 1.06 |
| 5 | C1-S2-C3-C4 53°; C7-C9-S10-C11 -81° | 1.46 |

## CS[C@@H]1C(=O)NC(=O)[C@@H]1c1ccc(N)cc1

| conformer | shape | ΔE (kcal/mol) |
| --- | --- | --- |
| 1 | C1-S2-C3-C4 -66°; C7-C9-C10-C11 -31°; C12-C13-N14-H25 -157° | 0.00 |
| 2 | C1-S2-C3-C4 -75°; C7-C9-C10-C11 -58°; C12-C13-N14-H25 -157° | 0.89 |
| 3 | C1-S2-C3-C4 49°; C7-C9-C10-C11 162°; C12-C13-N14-H25 -26° | 1.08 |
| 4 | C1-S2-C3-C4 -164°; C7-C9-C10-C11 -41°; C12-C13-N14-H25 26° | 1.32 |
| 5 | C1-S2-C3-C4 52°; C7-C9-C10-C11 166°; C12-C13-N14-H25 -26° | 1.81 |

## CS[C@@H]1C(=O)NC(=O)[C@H]1c1ccc(N)cc1

| conformer | shape | ΔE (kcal/mol) |
| --- | --- | --- |
| 1 | C1-S2-C3-C4 -68°; C7-C9-C10-C11 -100°; C12-C13-N14-H25 -157° | 0.00 |
| 2 | C1-S2-C3-C4 -71°; C7-C9-C10-C11 33°; C12-C13-N14-H25 -156° | 0.31 |
| 3 | C1-S2-C3-C4 -70°; C7-C9-C10-C11 -152°; C12-C13-N14-H25 -157° | 0.46 |
| 4 | C1-S2-C3-C4 51°; C7-C9-C10-C11 32°; C12-C13-N14-H25 -27° | 1.17 |
| 5 | C1-S2-C3-C4 -176°; C7-C9-C10-C11 62°; C12-C13-N14-H25 -27° | 1.82 |

## CS[C@@H]1C(=O)NC(=O)[C@H]1c1ccc([N+](=O)[O-])cc1

| conformer | shape | ΔE (kcal/mol) |
| --- | --- | --- |
| 1 | C1-S2-C3-C4 -72°; C7-C9-C10-C11 34°; C12-C13-N14-O15 -179° | 0.00 |
| 2 | C1-S2-C3-C4 51°; C7-C9-C10-C11 29°; C12-C13-N14-O15 0° | 0.75 |
| 3 | C1-S2-C3-C4 51°; C7-C9-C10-C11 132°; C12-C13-N14-O15 179° | 1.69 |
| 4 | C1-S2-C3-C4 -177°; C7-C9-C10-C11 62°; C12-C13-N14-O15 179° | 1.93 |

## CS[C@@H]1CC(=O)NC1=O

| conformer | shape | ΔE (kcal/mol) |
| --- | --- | --- |
| 1 | C1-S2-C3-C4 -178° | 0.00 |
| 2 | C1-S2-C3-C4 67° | 1.37 |
| 3 | C1-S2-C3-C4 -67° | 2.42 |

16
CS[C@@H]1CC(=O)NC1=O conformer 1, 0.00 kcal/mol
C -2.0372 -0.5869 1.6586
S -0.8262 0.7049 1.3317
C 0.4188 -0.2194 0.3952
C 1.5764 0.7202 0.0503
C 1.4172 1.0230 -1.4275
O 2.0372 1.8133 -2.0878
N 0.4230 0.1863 -1.9079
C -0.1564 -0.6270 -0.9526
O -0.9763 -1.4833 -1.1705
H -1.5915 -1.3867 2.2459
H -2.8262 -0.1141 2.2386
H -2.4442 -0.9835 0.7339
H 0.7160 -1.1029 0.9563
H 2.5443 0.2434 0.1961
H 1.5727 1.6487 0.6174
H 0.1525 0.1639 -2.8777

16
CS[C@@H]1CC(=O)NC1=O conformer 2, 1.37 kcal/mol
C -0.7331 0.7571 -1.9147
S 0.0751 1.9508 -0.8359
C 0.3801 0.9063 0.6030
C 1.3894 -0.2299 0.4016
C 0.6446 -1.5054 0.7372
O 1.0568 -2.6350 0.6963
N -0.6401 -1.1425 1.1090
C -0.8983 0.2172 1.0809
O -1.9466 0.7273 1.3725
H -1.6934 0.4517 -1.5040
H -0.1032 -0.1120 -2.0971
H -0.9001 1.2670 -2.8599
H 0.6904 1.6004 1.3828
H 1.7567 -0.2905 -0.6209
H 2.2544 -0.1459 1.0560
H -1.3327 -1.8168 1.3932

16
CS[C@@H]1CC(=O)NC1=O conformer 3, 2.42 kcal/mol
C -0.6452 -0.1998 -2.5629
S -1.4352 -0.5488 -0.9841
C -0.3876 0.4833 0.0709
C 1.0634 0.0089 0.1988
C 1.2146 -0.4528 1.6354
O 2.1787 -0.9574 2.1471
N 0.0232 -0.1731 2.2826
C -0.9540 0.3947 1.4866
O -2.0430 0.7398 1.8592
H 0.3988 -0.5052 -2.5668
H -0.7264 0.8573 -2.8076
H -1.1819 -0.7790 -3.3101
H -0.4693 1.5164 -0.2655
H 1.3052 -0.8201 -0.4624
H 1.7833 0.8063 0.0196
H -0.1244 -0.3706 3.2592